Bond strengths, calculated (gas phase, 298.15 K, ±0.03 eV)

CC(=O)c1cccc2cc(C(C)C)[nH]c12:

bond  radicals formed                                          bond dissociation enthalpy (eV)
C-H   CC(=O)c1cccc2[c]c(C(C)C)[nH]c12 + [H] (hydrogen atom)    5.191
C-H   CC(=O)c1c[c]cc2cc(C(C)C)[nH]c12 + [H] (hydrogen atom)    4.908
C-H   CC(=O)c1cc[c]c2cc(C(C)C)[nH]c12 + [H] (hydrogen atom)    4.891
C-H   CC(=O)c1[c]ccc2cc(C(C)C)[nH]c12 + [H] (hydrogen atom)    4.870
C-C   CC(=O)c1cccc2c[c][nH]c12 + C[CH]C (isopropyl radical)    4.745
C-C   C[C]=O (acetyl radical) + CC(C)c1cc2ccc[c]c2[nH]1        4.539
C-H   [CH2]C(C)c1cc2cccc(C(C)=O)c2[nH]1 + [H] (hydrogen atom)  4.422
N-H   CC(=O)c1cccc2c1[N]C(C(C)C)=C2 + [H] (hydrogen atom)      4.216
C-H   [CH2]C(=O)c1cccc2cc(C(C)C)[nH]c12 + [H] (hydrogen atom)  4.187
C-C   [CH3] (methyl radical) + CC(C)c1cc2cccc([C]=O)c2[nH]1    3.746
C-H   C[C](C)c1cc2cccc(C(C)=O)c2[nH]1 + [H] (hydrogen atom)    3.610
C-C   C[CH]c1cc2cccc(C(C)=O)c2[nH]1 + [CH3] (methyl radical)   3.219

CC(=O)c1cccc2cc(C3CC3)[nH]c12:

bond  radicals formed                                          bond dissociation enthalpy (eV)
C-C   CC(=O)c1cccc2c[c][nH]c12 + [CH]1CC1                      5.222
C-H   CC(=O)c1cccc2[c]c(C3CC3)[nH]c12 + [H] (hydrogen atom)    5.198
C-H   CC(=O)c1c[c]cc2cc(C3CC3)[nH]c12 + [H] (hydrogen atom)    4.904
C-H   CC(=O)c1cc[c]c2cc(C3CC3)[nH]c12 + [H] (hydrogen atom)    4.890
C-H   CC(=O)c1[c]ccc2cc(C3CC3)[nH]c12 + [H] (hydrogen atom)    4.870
C-H   CC(=O)c1cccc2cc(C3[CH]C3)[nH]c12 + [H] (hydrogen atom)   4.697
C-C   C[C]=O (acetyl radical) + [c]1cccc2cc(C3CC3)[nH]c12      4.528
C-H   [CH2]C(=O)c1cccc2cc(C3CC3)[nH]c12 + [H] (hydrogen atom)  4.184
C-H   CC(=O)c1cccc2cc([C]3CC3)[nH]c12 + [H] (hydrogen atom)    4.139
N-H   CC(=O)c1cccc2c1[N]C(C1CC1)=C2 + [H] (hydrogen atom)      4.123
C-C   [CH3] (methyl radical) + O=[C]c1cccc2cc(C3CC3)[nH]c12    3.744

CC(=O)c1cccc2cc(C=O)[nH]c12:

bond  radicals formed                                        bond dissociation enthalpy (eV)
C-H   CC(=O)c1cccc2[c]c(C=O)[nH]c12 + [H] (hydrogen atom)    5.218
C-H   CC(=O)c1c[c]cc2cc(C=O)[nH]c12 + [H] (hydrogen atom)    4.922
C-H   CC(=O)c1cc[c]c2cc(C=O)[nH]c12 + [H] (hydrogen atom)    4.913
C-H   CC(=O)c1[c]ccc2cc(C=O)[nH]c12 + [H] (hydrogen atom)    4.870
C-C   CC(=O)c1cccc2c[c][nH]c12 + [CH]=O (formyl radical)     4.654
C-C   C[C]=O (acetyl radical) + O=Cc1cc2ccc[c]c2[nH]1        4.471
N-H   CC(=O)c1cccc2c1[N]C(C=O)=C2 + [H] (hydrogen atom)      4.353
C-H   [CH2]C(=O)c1cccc2cc(C=O)[nH]c12 + [H] (hydrogen atom)  4.194
C-H   CC(=O)c1cccc2cc([C]=O)[nH]c12 + [H] (hydrogen atom)    3.994
C-C   [CH3] (methyl radical) + O=[C]c1cccc2cc(C=O)[nH]c12    3.756